Reaction thermochemistry, computed (gas phase, 298.15 K, ±2 to 5 kJ/mol)

reaction: type | ΔH (kJ/mol)
CSc1cc(Cl)c2ccc(C#N)nc2c1 + Cl = CSc1ccc2ccc(C#N)nc2c1 + ClCl: reverse of the chlorination of the aromatic ring | 119
CSc1ccc2cc([N+](=O)[O-])c(C#N)nc2c1 + O = CSc1ccc2ccc(C#N)nc2c1 + O[N+](=O)[O-]: reverse of the nitration of the aromatic ring with nitric acid | 94
CN(C)c1cc(Cc2ccccc2)nc(C(N)=O)n1 = CN(C)c1cc(Cc2ccccc2)nc(C#N)n1 + O: reverse of the addition of water to the C≡N bond | 90
CN(C)c1cc(Cc2cccc([N+](=O)[O-])c2)nc(C#N)n1 + O = CN(C)c1cc(Cc2ccccc2)nc(C#N)n1 + O[N+](=O)[O-]: reverse of the nitration of the aromatic ring with nitric acid | 126
CON1CC(Cl)C(Cl)C1=O + Cl = CON1CC(Cl)CC1=O + ClCl: reverse of the chlorination of a saturated carbon | 108
CON1CC(O)CC1=O + Cl = CON1CC(Cl)CC1=O + O: reverse of the exchange of chlorine for hydroxyl | -15
C=CNC(CC)c1ccc(OC)cc1 = C=CNC(C=C)c1ccc(OC)cc1 + [H][H]: reverse of the hydrogenation of the C=C bond | 127
C=CC(NCCO)c1ccc(OC)cc1 = C=CNC(C=C)c1ccc(OC)cc1 + O: reverse of the addition of water to the C=C bond | 20
O=[N+]([O-])C1CCC=CC1(Cl)c1ccncc1 + Cl = O=[N+]([O-])C1CCC=CC1c1ccncc1 + ClCl: reverse of the chlorination of a saturated carbon | 106
O=[N+]([O-])C1CCC(Br)CC1c1ccncc1 = O=[N+]([O-])C1CCC=CC1c1ccncc1 + Br: reverse of the addition of hydrogen bromide to the C=C bond | 72
CC(C)(O)c1ccno1 = C=C(C)c1ccno1 + O: reverse of the addition of water to the C=C bond | 40
CC(CO)c1ccno1 = C=C(C)c1ccno1 + O: reverse of the addition of water to the C=C bond | 21
CC(=O)C=C(O)Br + CC1CC1 = O=C(C=C(O)Br)CC1CC1 + C: reverse of the exchange of groups with methane | -10
O=C(CC1CC1)CC(O)(O)Br = O=C(C=C(O)Br)CC1CC1 + O: reverse of the addition of water to the C=C bond | 49
CC(O)c1cncc(CN)c1 = CC(=O)c1cncc(CN)c1 + [H][H]: reverse of the hydrogenation of the C=O bond | 53
CC(=O)c1cncc(C)c1 + CN = CC(=O)c1cncc(CN)c1 + C: reverse of the exchange of groups with methane | -16
COC(=O)COC[N+](=O)[O-] + O = O=C(O)COC[N+](=O)[O-] + CO: reverse of the esterification with methanol | 22
O=C(O)C(Cl)OC[N+](=O)[O-] + Cl = O=C(O)COC[N+](=O)[O-] + ClCl: reverse of the chlorination of a saturated carbon | 107
C=CCc1ccc(F)cc1 = C#CCc1ccc(F)cc1 + [H][H]: reverse of the hydrogenation of the C#C bond to C=C | 174
C#CCc1ccc(F)cc1[N+](=O)[O-] + O = C#CCc1ccc(F)cc1 + O[N+](=O)[O-]: reverse of the nitration of the aromatic ring with nitric acid | 115
CC(=O)C1CCC1Cl = CC(=O)C1C=CC1 + Cl: reverse of the addition of hydrogen chloride to the C=C bond | 88
CC(=O)C1CCC1 = CC(=O)C1C=CC1 + [H][H]: reverse of the hydrogenation of the C=C bond | 140
CSCC=CN(C)CCl + Cl = CSCC=CN(C)C + ClCl: reverse of the chlorination of a saturated carbon | 142
CSCCCN(C)C = CSCC=CN(C)C + [H][H]: reverse of the hydrogenation of the C=C bond | 96